Calculated enthalpies of homolysis (isolated molecules, 298.15 K, machine-learned potential, ±1.8 kJ/mol)

**CC(C)CNCF**

{"bond": "C-C", "radicals_formed": "[CH3] (methyl radical) + C[CH]CNCF", "enthalpy_of_homolysis_kj_per_mol": 370.6}
{"bond": "C-C", "radicals_formed": "C[CH]C (isopropyl radical) + [CH2]NCF", "enthalpy_of_homolysis_kj_per_mol": 345.1}
{"bond": "C-N", "radicals_formed": "[CH2]C(C)C + [NH]CF", "enthalpy_of_homolysis_kj_per_mol": 360.9}
{"bond": "C-N", "radicals_formed": "CC(C)C[NH] + [CH2]F", "enthalpy_of_homolysis_kj_per_mol": 383.2}
{"bond": "C-F", "radicals_formed": "[CH2]NCC(C)C + [F] (fluorine atom)", "enthalpy_of_homolysis_kj_per_mol": 469.1}
{"bond": "C-H", "radicals_formed": "[CH2]C(C)CNCF + [H] (hydrogen atom)", "enthalpy_of_homolysis_kj_per_mol": 426.1}
{"bond": "C-H", "radicals_formed": "C[C](C)CNCF + [H] (hydrogen atom)", "enthalpy_of_homolysis_kj_per_mol": 406.2}
{"bond": "C-H", "radicals_formed": "CC(C)[CH]NCF + [H] (hydrogen atom)", "enthalpy_of_homolysis_kj_per_mol": 393.7}
{"bond": "N-H", "radicals_formed": "CC(C)C[N]CF + [H] (hydrogen atom)", "enthalpy_of_homolysis_kj_per_mol": 413.9}
{"bond": "C-H", "radicals_formed": "CC(C)CN[CH]F + [H] (hydrogen atom)", "enthalpy_of_homolysis_kj_per_mol": 414.8}

**CC(C)CNCN**

{"bond": "C-C", "radicals_formed": "[CH3] (methyl radical) + C[CH]CNCN", "enthalpy_of_homolysis_kj_per_mol": 370.0}
{"bond": "C-C", "radicals_formed": "C[CH]C (isopropyl radical) + [CH2]NCN", "enthalpy_of_homolysis_kj_per_mol": 335.7}
{"bond": "C-N", "radicals_formed": "[CH2]C(C)C + [NH]CN", "enthalpy_of_homolysis_kj_per_mol": 342.6}
{"bond": "C-N", "radicals_formed": "CC(C)C[NH] + [CH2]N", "enthalpy_of_homolysis_kj_per_mol": 323.7}
{"bond": "C-N", "radicals_formed": "[CH2]NCC(C)C + [NH2] (amino radical)", "enthalpy_of_homolysis_kj_per_mol": 335.4}
{"bond": "C-H", "radicals_formed": "[CH2]C(C)CNCN + [H] (hydrogen atom)", "enthalpy_of_homolysis_kj_per_mol": 425.0}
{"bond": "C-H", "radicals_formed": "C[C](C)CNCN + [H] (hydrogen atom)", "enthalpy_of_homolysis_kj_per_mol": 404.8}
{"bond": "C-H", "radicals_formed": "CC(C)[CH]NCN + [H] (hydrogen atom)", "enthalpy_of_homolysis_kj_per_mol": 381.0}
{"bond": "N-H", "radicals_formed": "CC(C)C[N]CN + [H] (hydrogen atom)", "enthalpy_of_homolysis_kj_per_mol": 389.1}
{"bond": "C-H", "radicals_formed": "CC(C)CN[CH]N + [H] (hydrogen atom)", "enthalpy_of_homolysis_kj_per_mol": 379.3}
{"bond": "N-H", "radicals_formed": "CC(C)CNC[NH] + [H] (hydrogen atom)", "enthalpy_of_homolysis_kj_per_mol": 417.0}

**CC(C)CNCN(C)C**

{"bond": "C-C", "radicals_formed": "[CH3] (methyl radical) + C[CH]CNCN(C)C", "enthalpy_of_homolysis_kj_per_mol": 368.8}
{"bond": "C-C", "radicals_formed": "C[CH]C (isopropyl radical) + [CH2]NCN(C)C", "enthalpy_of_homolysis_kj_per_mol": 334.9}
{"bond": "C-N", "radicals_formed": "[CH2]C(C)C + CN(C)C[NH]", "enthalpy_of_homolysis_kj_per_mol": 346.1}
{"bond": "C-N", "radicals_formed": "CC(C)C[NH] + [CH2]N(C)C", "enthalpy_of_homolysis_kj_per_mol": 317.9}
{"bond": "C-N", "radicals_formed": "[CH2]NCC(C)C + C[N]C", "enthalpy_of_homolysis_kj_per_mol": 308.0}
{"bond": "C-N", "radicals_formed": "C[N]CNCC(C)C + [CH3] (methyl radical)", "enthalpy_of_homolysis_kj_per_mol": 325.6}
{"bond": "C-H", "radicals_formed": "[CH2]C(C)CNCN(C)C + [H] (hydrogen atom)", "enthalpy_of_homolysis_kj_per_mol": 422.9}
{"bond": "C-H", "radicals_formed": "C[C](C)CNCN(C)C + [H] (hydrogen atom)", "enthalpy_of_homolysis_kj_per_mol": 404.4}
{"bond": "C-H", "radicals_formed": "CC(C)[CH]NCN(C)C + [H] (hydrogen atom)", "enthalpy_of_homolysis_kj_per_mol": 384.3}
{"bond": "N-H", "radicals_formed": "CC(C)C[N]CN(C)C + [H] (hydrogen atom)", "enthalpy_of_homolysis_kj_per_mol": 390.8}
{"bond": "C-H", "radicals_formed": "CC(C)CN[CH]N(C)C + [H] (hydrogen atom)", "enthalpy_of_homolysis_kj_per_mol": 381.8}
{"bond": "C-H", "radicals_formed": "[CH2]N(C)CNCC(C)C + [H] (hydrogen atom)", "enthalpy_of_homolysis_kj_per_mol": 385.8}